## Calculated electron affinities of radicals (isolated molecules, 298.15 K, ±0.5 kcal/mol)

radical: anion; electron affinity (kcal/mol)
- CS(=O)(=O)CC(=O)CO[O]: CS(=O)(=O)CC(=O)CO[O-]; 58.8
- [CH2]S(=O)(=O)CC(=O)COO: [CH2-]S(=O)(=O)CC(=O)COO; 67.1
- [CH2]S(=O)(=O)CC(=O)CS(C)(=O)=O: [CH2-]S(=O)(=O)CC(=O)CS(C)(=O)=O; 67.5
- [CH2]S(=O)(=O)CC(=O)CO[N+](=O)[O-]: [CH2-]S(=O)(=O)CC(=O)CO[N+](=O)[O-]; 68.6
- CS(=O)(=O)[CH]C(=O)CO[N+](=O)[O-]: CS(=O)(=O)[CH-]C(=O)CO[N+](=O)[O-]; 86.0
- CS(=O)(=O)[CH]C(=O)COO: CS(=O)(=O)[CH-]C(=O)COO; 86.0
- CS(=O)(=O)[CH]C(=O)CS(C)(=O)=O: CS(=O)(=O)[CH-]C(=O)CS(C)(=O)=O; 86.1